**Calculated conformers (gas phase, atoms numbered as in the SMILES, hydrogens last, ±0.1 kcal/mol)**

OB(O)C1=CCC[C@@H]1[SiH3]:

conformer,shape,ΔE (kcal/mol)
1,H10-O1-B2-O3 1°; O1-B2-O3-H11 -179°; O1-B2-C4-C5 -174°,0.00
2,H10-O1-B2-O3 175°; O1-B2-O3-H11 175°; O1-B2-C4-C5 155°,2.10
3,H10-O1-B2-O3 0°; O1-B2-O3-H11 1°; O1-B2-C4-C5 3°,2.65

OB(O)C1=CCC[C@@H]1c1ccco1:

conformer,shape,ΔE (kcal/mol)
1,H14-O1-B2-O3 -3°; O1-B2-O3-H15 174°; O1-B2-C4-C5 -25°; C7-C8-C9-C10 125°,0.00
2,H14-O1-B2-O3 176°; O1-B2-O3-H15 176°; O1-B2-C4-C5 -32°; C7-C8-C9-C10 128°,1.76
3,H14-O1-B2-O3 174°; O1-B2-O3-H15 175°; O1-B2-C4-C5 144°; C7-C8-C9-C10 -98°,1.80
4,H14-O1-B2-O3 2°; O1-B2-O3-H15 1°; O1-B2-C4-C5 -172°; C7-C8-C9-C10 -98°,3.67
5,H14-O1-B2-O3 0°; O1-B2-O3-H15 2°; O1-B2-C4-C5 4°; C7-C8-C9-C10 128°,4.13

OB(O)[C@@H]1CCC=C1[C@@H]1CO1:

conformer,shape,ΔE (kcal/mol)
1,H12-O1-B2-O3 2°; O1-B2-O3-H13 -179°; O1-B2-C4-C5 -39°; C7-C8-C9-C10 -40°; hydrogen bond O3-H···O11 1.83 Å,0.00
2,H12-O1-B2-O3 175°; O1-B2-O3-H13 0°; O1-B2-C4-C5 -177°; C7-C8-C9-C10 -130°; hydrogen bond O1-H···O11 1.90 Å,1.23
3,H12-O1-B2-O3 -180°; O1-B2-O3-H13 -176°; O1-B2-C4-C5 -46°; C7-C8-C9-C10 -37°; hydrogen bond O3-H···O11 1.85 Å,3.17

OB(O)[C@@H]1CCC=C1[C@H]1CO1:

conformer,shape,ΔE (kcal/mol)
1,H12-O1-B2-O3 0°; O1-B2-O3-H13 177°; O1-B2-C4-C5 -18°; C7-C8-C9-C10 152°; hydrogen bond O3-H···O11 1.80 Å,0.00
2,H12-O1-B2-O3 178°; O1-B2-O3-H13 0°; O1-B2-C4-C5 152°; C7-C8-C9-C10 -68°,5.93
3,H12-O1-B2-O3 -5°; O1-B2-O3-H13 6°; O1-B2-C4-C5 54°; C7-C8-C9-C10 164°,6.95
4,H12-O1-B2-O3 -179°; O1-B2-O3-H13 179°; O1-B2-C4-C5 84°; C7-C8-C9-C10 42°,7.97

OB(O)[C@@H]1CCC=C1S:

conformer,shape,ΔE (kcal/mol)
1,H10-O1-B2-O3 178°; O1-B2-O3-H11 1°; O1-B2-C4-C5 150°; C7-C8-S9-H18 146°,0.00
2,H10-O1-B2-O3 179°; O1-B2-O3-H11 1°; O1-B2-C4-C5 146°; C7-C8-S9-H18 -12°,0.73
3,H10-O1-B2-O3 -177°; O1-B2-O3-H11 0°; O1-B2-C4-C5 86°; C7-C8-S9-H18 161°,1.21
4,H10-O1-B2-O3 2°; O1-B2-O3-H11 -2°; O1-B2-C4-C5 -167°; C7-C8-S9-H18 -156°,4.91

OB(O)[C@@H]1CCC=C1c1ccco1:

conformer,shape,ΔE (kcal/mol)
1,H14-O1-B2-O3 179°; O1-B2-O3-H15 0°; O1-B2-C4-C5 151°; C7-C8-C9-C10 175°,0.00
2,H14-O1-B2-O3 -177°; O1-B2-O3-H15 0°; O1-B2-C4-C5 85°; C7-C8-C9-C10 -178°,0.05
3,H14-O1-B2-O3 -178°; O1-B2-O3-H15 179°; O1-B2-C4-C5 87°; C7-C8-C9-C10 4°,3.60
4,H14-O1-B2-O3 -2°; O1-B2-O3-H15 2°; O1-B2-C4-C5 37°; C7-C8-C9-C10 -177°,4.08